## Computed reaction enthalpies from bond strengths (gas phase, 298.15 K, bond dissociation enthalpies in kcal/mol, ±0.6 kcal/mol)

O=Cc1ccncc1Cc1ccccc1 + hydrogen chloride, Cl -> O=Cc1ccncc1C(Cl)c1ccccc1 + hydrogen, [H][H]
Broken: C-H in O=Cc1ccncc1Cc1ccccc1 83.2, Cl-H in hydrogen chloride, Cl 103.0
Formed: C-Cl in O=Cc1ccncc1C(Cl)c1ccccc1 65.0, H-H in hydrogen, [H][H] 104.1
ΔH = 186.2 - 169.1 = 17.1 kcal/mol